## Calculated enthalpies of homolysis (isolated molecules, 298.15 K, some bonds left out, ±0.02 eV)

### PC=Cc1ccccc1

bond: radicals formed | enthalpy of homolysis (eV)
- C-P: [PH2] + [CH]=Cc1ccccc1 | 3.547
- C-C: [CH]=CP + phenyl radical ([c]1ccccc1) | 4.977
- P-H: [PH]C=Cc1ccccc1 + hydrogen atom ([H]) | 3.202
- C-H: P[C]=Cc1ccccc1 + hydrogen atom ([H]) | 4.499
- C-H: PC=[C]c1ccccc1 + hydrogen atom ([H]) | 4.424
- C-H: PC=Cc1[c]cccc1 + hydrogen atom ([H]) | 4.897
- C-H: PC=Cc1c[c]ccc1 + hydrogen atom ([H]) | 4.886
- C-H: PC=Cc1cc[c]cc1 + hydrogen atom ([H]) | 4.872

### PC=Cc1ccco1

- C-P: [PH2] + [CH]=Cc1ccco1 | 3.629
- C-C: [CH]=CP + [c]1ccco1 | 5.428
- P-H: [PH]C=Cc1ccco1 + hydrogen atom ([H]) | 3.170
- C-H: P[C]=Cc1ccco1 + hydrogen atom ([H]) | 4.543
- C-H: PC=[C]c1ccco1 + hydrogen atom ([H]) | 4.488
- C-H: PC=Cc1c[c]co1 + hydrogen atom ([H]) | 5.179
- C-H: PC=Cc1cc[c]o1 + hydrogen atom ([H]) | 5.196